**Conformers, calculated (isolated molecules, atoms numbered as in the SMILES, hydrogens last, from a machine-learned potential, ±0.004 eV)**

**CCN1C[C@@H](/C=N\O)[C@@H]2CCCCO[C@@H]2C1**

| conformer | shape | ΔE (eV) |
| --- | --- | --- |
| 1 | C1-C2-N3-C4 68°; C4-C5-C6-N7 -125°; C6-N7-O8-H26 179°; C2 on N3 equatorial; C6 on C5 equatorial; C10 on C9 equatorial; O14 on C15 axial | 0.000 |
| 2 | C1-C2-N3-C4 -63°; C4-C5-C6-N7 -86°; C6-N7-O8-H26 -179°; C2 on N3 equatorial; C6 on C5 equatorial; C10 on C9 equatorial; O14 on C15 axial | 0.041 |
| 3 | C1-C2-N3-C4 69°; C4-C5-C6-N7 -107°; C6-N7-O8-H26 -180°; C2 on N3 equatorial; C6 on C5 equatorial; C10 on C9 equatorial; O14 on C15 axial | 0.043 |
| 4 | C1-C2-N3-C4 169°; C4-C5-C6-N7 67°; C6-N7-O8-H26 -180°; C2 on N3 equatorial; C6 on C5 equatorial; C10 on C9 equatorial; O14 on C15 axial | 0.061 |
| 5 | C1-C2-N3-C4 -64°; C4-C5-C6-N7 -116°; C6-N7-O8-H26 180° | 0.099 |

**CCN1C[C@@H](F)[C@@](O)(C(=O)NC(=O)O)[C@H]1F**

| conformer | shape | ΔE (eV) |
| --- | --- | --- |
| 1 | C1-C2-N3-C4 62°; C5-C7-O8-H25 112°; C5-C7-C9-O10 -108°; C7-C9-N11-C12 -178°; C9-N11-C12-O13 -180°; hydrogen bond O8-H···O10 1.92 Å; hydrogen bond O14-H···O10 1.71 Å | 0.000 |
| 2 | C1-C2-N3-C4 -65°; C5-C7-O8-H25 131°; C5-C7-C9-O10 -124°; C7-C9-N11-C12 179°; C9-N11-C12-O13 -179°; hydrogen bond O8-H···O10 1.92 Å; hydrogen bond O14-H···O10 1.72 Å | 0.017 |
| 3 | C1-C2-N3-C4 174°; C5-C7-O8-H25 116°; C5-C7-C9-O10 -111°; C7-C9-N11-C12 -176°; C9-N11-C12-O13 0°; hydrogen bond O8-H···O10 1.88 Å | 0.205 |
| 4 | C1-C2-N3-C4 -69°; C5-C7-O8-H25 116°; C5-C7-C9-O10 -114°; C7-C9-N11-C12 -177°; C9-N11-C12-O13 3°; hydrogen bond O8-H···O10 1.93 Å; hydrogen bond N11-H···N3 2.09 Å | 0.223 |
| 5 | C1-C2-N3-C4 -169°; C5-C7-O8-H25 116°; C5-C7-C9-O10 -114°; C7-C9-N11-C12 -179°; C9-N11-C12-O13 3°; hydrogen bond O8-H···O10 1.93 Å; hydrogen bond N11-H···N3 2.12 Å | 0.269 |

**CCN1C[C@@H](F)[C@](O)(C(=O)NC(=O)O)[C@H]1F**

| conformer | shape | ΔE (eV) |
| --- | --- | --- |
| 1 | C1-C2-N3-C4 63°; C5-C7-O8-H25 116°; C5-C7-C9-O10 -61°; C7-C9-N11-C12 -179°; C9-N11-C12-O13 180°; hydrogen bond O14-H···O10 1.71 Å | 0.000 |
| 2 | C1-C2-N3-C4 -64°; C5-C7-O8-H25 122°; C5-C7-C9-O10 -62°; C7-C9-N11-C12 -179°; C9-N11-C12-O13 180°; hydrogen bond O14-H···O10 1.71 Å | 0.001 |
| 3 | C1-C2-N3-C4 -166°; C5-C7-O8-H25 134°; C5-C7-C9-O10 -62°; C7-C9-N11-C12 -179°; C9-N11-C12-O13 -180°; hydrogen bond O14-H···O10 1.71 Å | 0.072 |
| 4 | C1-C2-N3-C4 -68°; C5-C7-O8-H25 76°; C5-C7-C9-O10 -49°; C7-C9-N11-C12 179°; C9-N11-C12-O13 -180°; hydrogen bond O14-H···O10 1.72 Å | 0.091 |
| 5 | C1-C2-N3-C4 -170°; C5-C7-O8-H25 80°; C5-C7-C9-O10 -50°; C7-C9-N11-C12 179°; C9-N11-C12-O13 -180°; hydrogen bond O14-H···O10 1.71 Å | 0.148 |

**CCN1C[C@@H](OC)c2c1n[nH]c2NN**

| conformer | shape | ΔE (eV) |
| --- | --- | --- |
| 1 | C1-C2-N3-C4 -69°; C4-C5-O6-C7 62°; N11-C12-N13-N14 -21°; C12-N13-N14-H28 148° | 0.000 |
| 2 | C1-C2-N3-C4 -165°; C4-C5-O6-C7 61°; N11-C12-N13-N14 -20°; C12-N13-N14-H28 148° | 0.010 |
| 3 | C1-C2-N3-C4 69°; C4-C5-O6-C7 -71°; N11-C12-N13-N14 -173°; C12-N13-N14-H28 -87°; hydrogen bond N14-H···O6 2.21 Å | 0.032 |
| 4 | C1-C2-N3-C4 -69°; C4-C5-O6-C7 175°; N11-C12-N13-N14 -22°; C12-N13-N14-H28 149° | 0.034 |
| 5 | C1-C2-N3-C4 68°; C4-C5-O6-C7 65°; N11-C12-N13-N14 29°; C12-N13-N14-H28 -149° | 0.041 |

**CC[N@@]1C[C@@]1(Sc1cnc(C#N)cn1)[C@H](F)CO**

| conformer | shape | ΔE (eV) |
| --- | --- | --- |
| 1 | C1-C2-N3-C4 102°; C4-C5-S6-C7 57°; C5-S6-C7-C8 -169°; C4-C5-C15-F16 33°; C5-C15-C17-O18 61°; hydrogen bond O18-H···N14 1.93 Å | 0.000 |
| 2 | C1-C2-N3-C4 -163°; C4-C5-S6-C7 -125°; C5-S6-C7-C8 163°; C4-C5-C15-F16 -73°; C5-C15-C17-O18 179° | 0.039 |
| 3 | C1-C2-N3-C4 86°; C4-C5-S6-C7 69°; C5-S6-C7-C8 166°; C4-C5-C15-F16 -94°; C5-C15-C17-O18 -178° | 0.069 |
| 4 | C1-C2-N3-C4 -163°; C4-C5-S6-C7 -124°; C5-S6-C7-C8 82°; C4-C5-C15-F16 0°; C5-C15-C17-O18 -90°; hydrogen bond O18-H···N14 2.15 Å | 0.079 |
| 5 | C1-C2-N3-C4 -177°; C4-C5-S6-C7 71°; C5-S6-C7-C8 160°; C4-C5-C15-F16 -92°; C5-C15-C17-O18 -179° | 0.120 |

**CC[N@@]1C[C@]1(Sc1cnc(C#N)cn1)[C@H](F)CO**

| conformer | shape | ΔE (eV) |
| --- | --- | --- |
| 1 | C1-C2-N3-C4 87°; C4-C5-S6-C7 148°; C5-S6-C7-C8 169°; C4-C5-C15-F16 68°; C5-C15-C17-O18 -70°; hydrogen bond O18-H···N3 2.08 Å | 0.000 |
| 2 | C1-C2-N3-C4 88°; C4-C5-S6-C7 147°; C5-S6-C7-C8 180°; C4-C5-C15-F16 51°; C5-C15-C17-O18 55°; hydrogen bond O18-H···N3 2.04 Å | 0.043 |
| 3 | C1-C2-N3-C4 -153°; C4-C5-S6-C7 -65°; C5-S6-C7-C8 -165°; C4-C5-C15-F16 87°; C5-C15-C17-O18 -71°; hydrogen bond O18-H···N3 2.01 Å | 0.100 |
| 4 | C1-C2-N3-C4 -171°; C4-C5-S6-C7 156°; C5-S6-C7-C8 177°; C4-C5-C15-F16 50°; C5-C15-C17-O18 -179° | 0.113 |
| 5 | C1-C2-N3-C4 -154°; C4-C5-S6-C7 -57°; C5-S6-C7-C8 175°; C4-C5-C15-F16 -148°; C5-C15-C17-O18 -178° | 0.122 |